**Reaction energies (calculated, isolated molecules, 298.15 K, ±2 kJ/mol)**

reaction: type, ΔH (kJ/mol)
O=[N+]([O-])c1nsc(F)n1 + 3 [H][H] = Nc1nsc(F)n1 + 2 O: reduction of the nitro group with hydrogen, -532
O=[N+]([O-])c1nscc1O + ClCl = O=[N+]([O-])c1nsc(Cl)c1O + Cl: chlorination of the aromatic ring, -99
O=[N+]([O-])c1nscc1O + O[N+](=O)[O-] = O=[N+]([O-])c1nsc([N+](=O)[O-])c1O + O: nitration of the aromatic ring with nitric acid, -81
O=[N+]([O-])c1nscc1O + 3 [H][H] = Nc1nscc1O + 2 O: reduction of the nitro group with hydrogen, -478
OB(O)C1(Cl)CCC1 + [H][H] = CCC(C)(Cl)B(O)O: opening of the four-membered ring with hydrogen, -148
OB(O)C1(Cl)CCC1 + [H][H] = CCCC(Cl)B(O)O: opening of the four-membered ring with hydrogen, -137
OB(O)C1(Cl)CCC1 = OB(O)C1=CCC1 + Cl: loss of hydrogen chloride, 78
OB(O)C1(Cl)CCC1 + ClCl = OB(O)C1(Cl)CC(Cl)C1 + Cl: chlorination of a saturated carbon, -128
OB(O)C1(Cl)CCC1 + O = OB(O)C1(O)CCC1 + Cl: exchange of chlorine for hydroxyl, 21
OB(O)C1(Cl)CCC1 + ClCl = OB(O)C1(Cl)CCC1Cl + Cl: chlorination of a saturated carbon, -119
OB(O)C1CCCCN1 + ClCl = OB(O)C1NCCCC1Cl + Cl: chlorination of a saturated carbon, -132
OB(O)C1CCCCN1 + ClCl = OB(O)C1CCCC(Cl)N1 + Cl: chlorination of a saturated carbon, -136